Bond lengths and angles, calculated (isolated molecules, atoms numbered as in the SMILES, hydrogens last)

CCc1cccc(N(C)C)c1:

{"bond": "C1-C2", "length_angstrom": 1.528}
{"bond": "C2-C3", "length_angstrom": 1.505}
{"bond": "C3:C4", "length_angstrom": 1.392}
{"bond": "C4:C5", "length_angstrom": 1.389}
{"bond": "C5:C6", "length_angstrom": 1.388}
{"bond": "C6:C7", "length_angstrom": 1.405}
{"bond": "C7-N8", "length_angstrom": 1.392}
{"bond": "N8-C9", "length_angstrom": 1.448}
{"bond": "N8-C10", "length_angstrom": 1.448}
{"bond": "C7:C11", "length_angstrom": 1.404}
{"bond": "C11:C3", "length_angstrom": 1.392}

{"angle": "C1-C2-C3", "value_degrees": 111.7}
{"angle": "C2-C3-C4", "value_degrees": 120.7}
{"angle": "C2-C3-C11", "value_degrees": 119.8}
{"angle": "C4-C3-C11", "value_degrees": 119.5}
{"angle": "C3-C4-C5", "value_degrees": 119.4}
{"angle": "C4-C5-C6", "value_degrees": 121.2}
{"angle": "C5-C6-C7", "value_degrees": 120.4}
{"angle": "C6-C7-N8", "value_degrees": 121.2}
{"angle": "C6-C7-C11", "value_degrees": 117.7}
{"angle": "N8-C7-C11", "value_degrees": 121.1}
{"angle": "C7-N8-C9", "value_degrees": 117.3}
{"angle": "C7-N8-C10", "value_degrees": 117.3}
{"angle": "C9-N8-C10", "value_degrees": 115.4}
{"angle": "C7-C11-C3", "value_degrees": 121.8}

C[C@@H](c1ccc(N)nc1C(F)F)[C@@H]1c2ncsc2O[C@H]1P(C)C:

{"bond": "C1-C2", "length_angstrom": 1.528}
{"bond": "C2-C3", "length_angstrom": 1.512}
{"bond": "C3:C4", "length_angstrom": 1.404}
{"bond": "C4:C5", "length_angstrom": 1.377}
{"bond": "C5:C6", "length_angstrom": 1.401}
{"bond": "C6-N7", "length_angstrom": 1.379}
{"bond": "C6:N8", "length_angstrom": 1.328}
{"bond": "N8:C9", "length_angstrom": 1.341}
{"bond": "C9-C10", "length_angstrom": 1.507}
{"bond": "C10-F11", "length_angstrom": 1.366}
{"bond": "C10-F12", "length_angstrom": 1.362}
{"bond": "C2-C13", "length_angstrom": 1.547}
{"bond": "C13-C14", "length_angstrom": 1.497}
{"bond": "C14:N15", "length_angstrom": 1.369}
{"bond": "N15:C16", "length_angstrom": 1.302}
{"bond": "C16:S17", "length_angstrom": 1.749}
{"bond": "S17:C18", "length_angstrom": 1.710}
{"bond": "C18-O19", "length_angstrom": 1.341}
{"bond": "O19-C20", "length_angstrom": 1.487}
{"bond": "C20-P21", "length_angstrom": 1.847}
{"bond": "P21-C22", "length_angstrom": 1.834}
{"bond": "P21-C23", "length_angstrom": 1.836}
{"bond": "C9:C3", "length_angstrom": 1.392}
{"bond": "C20-C13", "length_angstrom": 1.563}
{"bond": "C18:C14", "length_angstrom": 1.353}

{"angle": "C1-C2-C3", "value_degrees": 111.5}
{"angle": "C1-C2-C13", "value_degrees": 110.4}
{"angle": "C3-C2-C13", "value_degrees": 112.6}
{"angle": "C2-C3-C4", "value_degrees": 121.1}
{"angle": "C2-C3-C9", "value_degrees": 123.6}
{"angle": "C4-C3-C9", "value_degrees": 115.4}
{"angle": "C3-C4-C5", "value_degrees": 120.8}
{"angle": "C4-C5-C6", "value_degrees": 118.6}
{"angle": "C5-C6-N7", "value_degrees": 121.4}
{"angle": "C5-C6-N8", "value_degrees": 121.9}
{"angle": "N7-C6-N8", "value_degrees": 116.7}
{"angle": "C6-N8-C9", "value_degrees": 118.4}
{"angle": "N8-C9-C10", "value_degrees": 111.6}
{"angle": "N8-C9-C3", "value_degrees": 124.8}

C[C@@H](c1ccc(N)nc1C(F)F)[C@H]1c2ncsc2O[C@@H]1P(C)C:

{"bond": "C1-C2", "length_angstrom": 1.528}
{"bond": "C2-C3", "length_angstrom": 1.513}
{"bond": "C3:C4", "length_angstrom": 1.402}
{"bond": "C4:C5", "length_angstrom": 1.376}
{"bond": "C5:C6", "length_angstrom": 1.402}
{"bond": "C6-N7", "length_angstrom": 1.379}
{"bond": "C6:N8", "length_angstrom": 1.328}
{"bond": "N8:C9", "length_angstrom": 1.341}
{"bond": "C9-C10", "length_angstrom": 1.505}
{"bond": "C10-F11", "length_angstrom": 1.366}
{"bond": "C10-F12", "length_angstrom": 1.361}
{"bond": "C2-C13", "length_angstrom": 1.540}
{"bond": "C13-C14", "length_angstrom": 1.498}
{"bond": "C14:N15", "length_angstrom": 1.369}
{"bond": "N15:C16", "length_angstrom": 1.302}
{"bond": "C16:S17", "length_angstrom": 1.749}
{"bond": "S17:C18", "length_angstrom": 1.710}
{"bond": "C18-O19", "length_angstrom": 1.344}
{"bond": "O19-C20", "length_angstrom": 1.482}
{"bond": "C20-P21", "length_angstrom": 1.847}
{"bond": "P21-C22", "length_angstrom": 1.836}
{"bond": "P21-C23", "length_angstrom": 1.834}
{"bond": "C9:C3", "length_angstrom": 1.390}
{"bond": "C20-C13", "length_angstrom": 1.565}
{"bond": "C18:C14", "length_angstrom": 1.352}

{"angle": "C1-C2-C3", "value_degrees": 110.8}
{"angle": "C1-C2-C13", "value_degrees": 110.9}
{"angle": "C3-C2-C13", "value_degrees": 110.7}
{"angle": "C2-C3-C4", "value_degrees": 120.5}
{"angle": "C2-C3-C9", "value_degrees": 124.1}
{"angle": "C4-C3-C9", "value_degrees": 115.4}
{"angle": "C3-C4-C5", "value_degrees": 121.0}
{"angle": "C4-C5-C6", "value_degrees": 118.4}
{"angle": "C5-C6-N7", "value_degrees": 121.2}
{"angle": "C5-C6-N8", "value_degrees": 122.0}
{"angle": "N7-C6-N8", "value_degrees": 116.7}
{"angle": "C6-N8-C9", "value_degrees": 118.4}
{"angle": "N8-C9-C10", "value_degrees": 112.2}
{"angle": "N8-C9-C3", "value_degrees": 124.8}